Geometry (computed, isolated molecules, Å, at the energy minimum)

**CC(=O)N1C[C@@H](OC(F)(F)F)CO[C@H]1F, C7H9F4NO3**

Rotational constants (GHz): 1.156, 0.322, 0.278

24
CC(=O)N1C[C@@H](OC(F)(F)F)CO[C@H]1F C7H9F4NO3
H 0.5431 -0.9054 1.5222
H -1.8533 -0.5876 -2.0186
F -2.7559 -3.7994 0.4920
C 2.6453 2.3360 0.4606
C 0.1138 1.5947 -0.6520
N 0.7277 0.7803 0.3384
C -0.0975 -0.2705 0.9197
F -2.0082 -3.1599 -1.4274
C -1.7784 -3.1503 -0.1074
H 2.0433 3.2416 0.5231
C -1.4578 -0.0813 -1.1443
O 2.2844 0.5133 1.9533
C -0.7520 -1.0415 -0.2071
H -0.8734 0.1543 1.5612
O -1.7273 -1.9086 0.3927
H 3.5347 2.4534 1.0685
H -0.0065 -1.6227 -0.7488
H -2.2699 0.4206 -0.6153
F -0.6410 -3.8248 0.0840
C 1.8898 1.1452 0.9965
F -0.8215 2.4231 -0.0391
H 2.9373 2.1870 -0.5778
H 0.8371 2.2330 -1.1416
O -0.5135 0.8696 -1.6329

**CC(=O)N1C[C@@]2(N(C)C)[C@@H](C[C@@H]1CF)C[C@@H]1CCCC[C@]12C#N, C18H28FN3O**

Rotational constants (GHz): 0.432, 0.211, 0.183

51
CC(=O)N1C[C@@]2(N(C)C)[C@@H](C[C@@H]1CF)C[C@@H]1CCCC[C@]12C#N C18H28FN3O
C 0.8272 -0.6790 2.5785
O -2.8002 -0.8301 -3.3056
C -2.5006 -0.1672 -2.3209
C -0.0965 -0.5349 0.2718
H -0.9860 -2.7666 -0.8828
C 3.0505 1.0315 1.8214
H 0.7000 -0.5949 -4.6642
H -1.5527 -0.5210 2.6049
N 1.0092 -1.3211 3.5237
C -3.5535 0.5990 -1.5550
H 2.5990 -1.6279 0.9790
C 2.5023 2.3528 2.3612
C -2.0109 -1.0243 1.7595
C 2.3701 -0.9025 0.1966
H -2.5652 -1.8739 2.1556
F 0.4324 1.2287 -3.8549
C 1.0972 2.1933 2.9401
H -4.4732 0.5346 -2.1261
C -0.0357 -0.0686 -4.0552
H -1.6399 0.9308 -0.1428
H 0.8838 -2.3271 -0.4874
H -3.2775 1.6440 -1.4233
C -1.6604 -2.4553 -0.0917
H 0.0258 2.2450 1.0789
H 1.9373 1.1821 0.0181
H -0.5418 -1.7776 -2.9240
N -1.2072 -0.0901 -1.8995
N -1.0136 -1.5317 0.8339
C 0.1249 1.5731 1.9332
H 1.1394 1.5654 3.8327
H -1.9523 -3.3444 0.4679
H 3.2129 -0.8748 -0.4950
C 0.6669 0.2252 1.4239
H -0.0911 1.3277 -0.8577
C -0.1947 -0.7615 -2.7147
C 2.0712 0.4468 0.8207
C -0.7784 0.5050 -0.6470
H -2.7397 -0.3434 1.2964
H -0.8630 1.4652 2.3796
H 2.4723 3.0821 1.5457
H -0.9838 -0.0053 -4.5789
C 1.1337 -0.7860 -1.9729
H 4.0188 1.1886 1.3432
H 1.5666 0.2162 -2.0060
H -3.7216 0.1628 -0.5710
H 3.2044 0.3241 2.6401
H 1.8186 -1.4342 -2.5217
H -2.5627 -2.0482 -0.5620
H 3.1709 2.7569 3.1216
H 0.7121 3.1643 3.2533
C 1.0549 -1.2536 -0.5211